Computed positions (Å) and forces (eV/Å, ±0.009), distorted molecules. Atoms in the order of the SMILES, hydrogens last

# CN(C)[C@H]1C=CCOO1

Energy above the relaxed shape: 2.824 eV

| atom | x (Å) | y (Å) | z (Å) | Fx (eV/Å) | Fy (eV/Å) | Fz (eV/Å) |
| --- | --- | --- | --- | --- | --- | --- |
| C1 | 1.518 | 0.938 | -1.799 | 1.964 | -1.487 | 1.519 |
| N2 | 1.048 | -0.119 | -0.912 | -6.903 | 1.114 | -5.810 |
| C3 | 1.851 | -0.563 | 0.019 | 6.908 | 2.711 | 2.302 |
| C4 | -0.371 | 0.129 | -0.558 | 2.548 | -1.205 | 3.195 |
| C5 | -1.034 | -1.101 | 0.089 | 5.886 | -3.676 | -8.498 |
| C6 | -1.754 | -1.099 | 1.085 | -3.279 | -0.377 | 6.859 |
| C7 | -1.991 | 0.236 | 1.682 | -1.827 | 3.267 | 0.886 |
| O8 | -1.840 | 1.388 | 0.752 | 2.166 | -2.027 | 0.543 |
| O9 | -0.348 | 1.245 | 0.404 | -1.453 | -0.511 | -0.674 |
| H10 | 1.626 | 1.763 | -1.141 | 1.014 | 1.386 | 0.141 |
| H11 | 2.426 | 0.603 | -2.331 | -0.011 | 0.349 | 0.744 |
| H12 | 0.894 | 1.231 | -2.563 | -2.084 | 0.143 | -1.386 |
| H13 | 2.167 | 0.401 | 0.679 | -0.128 | -2.366 | -0.358 |
| H14 | 1.480 | -1.346 | 0.534 | -1.433 | -2.194 | 2.197 |
| H15 | 2.826 | -0.977 | -0.438 | -1.189 | 0.755 | 0.583 |
| H16 | -0.933 | 0.413 | -1.362 | -1.067 | 0.884 | -2.348 |
| H17 | -0.721 | -2.202 | -0.530 | -0.957 | 3.379 | 1.863 |
| H18 | -2.089 | -2.001 | 1.693 | 0.244 | 1.285 | -1.179 |
| H19 | -1.434 | 0.543 | 2.642 | -0.845 | -0.945 | -1.396 |
| H20 | -3.087 | 0.402 | 1.773 | 0.447 | -0.488 | 0.818 |

# C=CC(=O)OCCC#N

Energy above the relaxed shape: 0.307 eV

| atom | x (Å) | y (Å) | z (Å) | Fx (eV/Å) | Fy (eV/Å) | Fz (eV/Å) |
| --- | --- | --- | --- | --- | --- | --- |
| C1 | 2.653 | 1.019 | 1.535 | -0.814 | -0.642 | 1.665 |
| C2 | 1.523 | 0.274 | 1.512 | 1.496 | 1.524 | -1.726 |
| C3 | 0.922 | 0.014 | 0.177 | -0.741 | -1.831 | 1.626 |
| O4 | 1.348 | 0.311 | -0.886 | 0.464 | 0.845 | -1.321 |
| O5 | -0.168 | -0.817 | 0.332 | 0.500 | 1.030 | 1.250 |
| C6 | -0.847 | -1.167 | -0.827 | 0.591 | -1.473 | -0.865 |
| C7 | -1.696 | -0.093 | -1.370 | -1.642 | 2.088 | 0.897 |
| C8 | -2.736 | 0.314 | -0.352 | 3.256 | -1.311 | -3.448 |
| N9 | -3.531 | 0.597 | 0.392 | -2.704 | 0.998 | 2.615 |
| H10 | 3.097 | 1.400 | 0.646 | 0.145 | 0.132 | -0.529 |
| H11 | 3.129 | 1.253 | 2.503 | -0.261 | -0.162 | -0.721 |
| H12 | 1.043 | -0.103 | 2.363 | -0.527 | -0.443 | 0.972 |
| H13 | -0.109 | -1.404 | -1.582 | 0.128 | -0.305 | -0.313 |
| H14 | -1.420 | -2.063 | -0.584 | 0.036 | 0.172 | -0.032 |
| H15 | -1.118 | 0.822 | -1.572 | -0.045 | -0.462 | -0.084 |
| H16 | -2.221 | -0.373 | -2.280 | 0.116 | -0.161 | 0.014 |

# CC(C)(C)[C@H]1N[C@@H]1C1CCC1

Energy above the relaxed shape: 2.023 eV

| atom | x (Å) | y (Å) | z (Å) | Fx (eV/Å) | Fy (eV/Å) | Fz (eV/Å) |
| --- | --- | --- | --- | --- | --- | --- |
| C1 | 0.110 | -2.654 | -0.591 | -0.829 | 1.008 | -1.326 |
| C2 | 0.363 | -1.276 | -1.540 | -2.763 | -4.501 | 3.412 |
| C3 | -0.933 | -1.045 | -2.273 | -1.414 | -3.242 | 1.057 |
| C4 | 1.394 | -1.714 | -2.442 | 3.449 | 4.963 | -1.450 |
| C5 | 0.755 | -0.181 | -0.592 | 0.360 | -3.646 | 0.414 |
| N6 | 0.684 | 1.043 | -1.172 | 2.687 | 6.327 | -0.055 |
| C7 | -0.147 | 0.814 | 0.001 | -2.959 | -1.315 | -0.616 |
| C8 | 0.129 | 1.364 | 1.344 | -1.054 | -0.001 | -0.055 |
| C9 | -0.593 | 0.726 | 2.577 | -1.740 | 0.088 | -1.758 |
| C10 | -0.757 | 2.098 | 3.143 | 2.828 | 2.201 | 0.321 |
| C11 | -0.490 | 2.732 | 1.713 | -3.195 | -1.540 | 0.300 |
| H12 | 0.983 | -2.912 | -0.014 | 0.621 | -0.181 | -0.166 |
| H13 | -0.648 | -2.454 | 0.159 | -0.386 | 0.159 | 0.007 |
| H14 | -0.253 | -3.536 | -1.212 | 0.656 | 1.162 | 0.620 |
| H15 | -0.861 | -0.157 | -2.764 | -0.184 | 2.404 | -1.717 |
| H16 | -1.778 | -1.036 | -1.566 | 0.281 | 0.384 | -0.114 |
| H17 | -1.240 | -1.915 | -2.956 | 0.946 | 1.273 | 0.649 |
| H18 | 1.166 | -2.508 | -3.056 | -0.683 | -1.564 | -1.311 |
| H19 | 2.354 | -1.880 | -1.950 | -0.043 | -0.276 | 0.163 |
| H20 | 1.621 | -0.713 | -3.084 | -0.281 | -2.343 | 0.669 |
| H21 | 1.612 | -0.487 | -0.016 | 0.390 | 0.178 | 0.327 |
| H22 | 1.492 | 1.703 | -0.814 | -1.857 | -1.585 | -1.278 |
| H23 | -1.261 | 0.703 | -0.262 | 1.729 | 0.318 | 0.477 |
| H24 | 1.175 | 1.351 | 1.510 | 1.242 | 0.146 | 0.282 |
| H25 | -0.062 | 0.020 | 3.149 | 0.493 | -0.977 | 0.559 |
| H26 | -1.620 | 0.345 | 2.282 | 1.263 | 0.094 | 0.202 |
| H27 | -1.614 | 2.389 | 3.674 | -1.335 | 0.172 | 0.514 |
| H28 | 0.121 | 2.401 | 3.799 | -0.885 | -0.552 | -0.645 |
| H29 | 0.105 | 3.607 | 1.644 | 0.285 | 0.787 | -0.179 |
| H30 | -1.561 | 2.832 | 1.205 | 2.381 | 0.057 | 0.696 |

# c1ccc(CCSSCC2CC2)cc1

Energy above the relaxed shape: 0.167 eV

| atom | x (Å) | y (Å) | z (Å) | Fx (eV/Å) | Fy (eV/Å) | Fz (eV/Å) |
| --- | --- | --- | --- | --- | --- | --- |
| C1 | 0.674 | -1.210 | -2.093 | -0.071 | -0.115 | -0.040 |
| C2 | 0.813 | -1.898 | -0.891 | -0.950 | -2.371 | 0.247 |
| C3 | 1.481 | -1.307 | 0.175 | -0.033 | -0.126 | 0.055 |
| C4 | 2.013 | -0.021 | 0.063 | -0.020 | 0.002 | -0.032 |
| C5 | 2.728 | 0.608 | 1.226 | 0.019 | 0.002 | 0.012 |
| C6 | 1.822 | 0.934 | 2.412 | -0.011 | -0.014 | 0.002 |
| S7 | 0.636 | 2.284 | 2.101 | -0.015 | 0.014 | -0.004 |
| S8 | -1.175 | 1.371 | 1.991 | 0.013 | -0.001 | 0.004 |
| C9 | -1.407 | 1.057 | 0.211 | 0.003 | -0.004 | -0.006 |
| C10 | -2.788 | 0.505 | 0.012 | 0.017 | -0.014 | -0.007 |
| C11 | -3.007 | -0.964 | 0.241 | 0.003 | 0.005 | 0.016 |
| C12 | -3.024 | -0.413 | -1.156 | 0.016 | 0.010 | -0.010 |
| C13 | 1.862 | 0.659 | -1.143 | 0.027 | 0.021 | -0.001 |
| C14 | 1.201 | 0.069 | -2.217 | 0.004 | 0.017 | 0.006 |
| H15 | 0.161 | -1.671 | -2.926 | 0.013 | 0.014 | 0.014 |
| H16 | 0.370 | -2.996 | -0.777 | 1.032 | 2.570 | -0.264 |
| H17 | 1.592 | -1.852 | 1.105 | 0.000 | 0.013 | -0.006 |
| H18 | 3.505 | -0.074 | 1.581 | -0.004 | 0.004 | -0.001 |
| H19 | 3.231 | 1.518 | 0.898 | -0.002 | -0.008 | 0.001 |
| H20 | 2.426 | 1.258 | 3.260 | 0.003 | -0.001 | -0.002 |
| H21 | 1.237 | 0.069 | 2.723 | 0.006 | 0.003 | 0.000 |
| H22 | -1.260 | 1.995 | -0.321 | -0.004 | 0.004 | -0.001 |
| H23 | -0.660 | 0.339 | -0.122 | -0.011 | 0.003 | 0.001 |
| H24 | -3.601 | 1.166 | 0.281 | -0.002 | 0.000 | 0.003 |
| H25 | -2.143 | -1.541 | 0.540 | 0.001 | -0.001 | -0.006 |
| H26 | -3.943 | -1.279 | 0.677 | -0.008 | -0.005 | -0.001 |
| H27 | -2.175 | -0.629 | -1.789 | -0.015 | -0.002 | 0.010 |
| H28 | -3.973 | -0.345 | -1.664 | -0.005 | -0.003 | -0.005 |
| H29 | 2.264 | 1.659 | -1.241 | -0.007 | -0.005 | -0.001 |
| H30 | 1.095 | 0.611 | -3.147 | 0.000 | -0.014 | 0.016 |

# N#C[C@](N)(Br)Cc1ccc(Cl)cc1

Energy above the relaxed shape: 0.350 eV

| atom | x (Å) | y (Å) | z (Å) | Fx (eV/Å) | Fy (eV/Å) | Fz (eV/Å) |
| --- | --- | --- | --- | --- | --- | --- |
| N1 | -2.268 | -3.923 | 0.867 | 0.081 | -0.124 | 0.026 |
| C2 | -1.857 | -2.931 | 0.438 | -0.190 | 1.191 | -0.347 |
| C3 | -1.397 | -1.580 | -0.048 | 4.414 | -5.181 | 0.625 |
| N4 | -2.288 | -0.644 | 0.062 | -2.884 | 3.096 | -0.169 |
| Br5 | -0.841 | -2.070 | -1.985 | -0.126 | 0.113 | -0.158 |
| C6 | -0.021 | -1.314 | 0.689 | -0.828 | 0.573 | -0.169 |
| C7 | 0.563 | 0.013 | 0.297 | 0.107 | -0.019 | 0.072 |
| C8 | 1.536 | 0.103 | -0.700 | -0.010 | -0.019 | -0.003 |
| C9 | 2.066 | 1.331 | -1.072 | -0.006 | -0.008 | -0.009 |
| C10 | 1.615 | 2.483 | -0.442 | -0.008 | 0.013 | 0.037 |
| Cl11 | 2.268 | 4.016 | -0.903 | -0.002 | -0.002 | 0.004 |
| C12 | 0.657 | 2.422 | 0.562 | 0.010 | 0.047 | -0.048 |
| C13 | 0.139 | 1.185 | 0.926 | -0.018 | -0.002 | 0.006 |
| H14 | -1.936 | 0.237 | -0.288 | -0.108 | 0.231 | 0.156 |
| H15 | -3.153 | -0.879 | -0.400 | -0.212 | 0.152 | 0.138 |
| H16 | 0.690 | -2.119 | 0.520 | -0.277 | -0.089 | -0.205 |
| H17 | -0.282 | -1.307 | 1.749 | 0.049 | 0.023 | 0.025 |
| H18 | 1.881 | -0.796 | -1.191 | -0.009 | 0.011 | 0.007 |
| H19 | 2.819 | 1.398 | -1.843 | -0.003 | 0.006 | 0.002 |
| H20 | 0.331 | 3.328 | 1.051 | 0.005 | -0.012 | -0.002 |
| H21 | -0.598 | 1.131 | 1.716 | 0.012 | 0.000 | 0.011 |

# CC(=O)C/C=C/[C@H]1C[C@H]1CN

Energy above the relaxed shape: 0.351 eV

| atom | x (Å) | y (Å) | z (Å) | Fx (eV/Å) | Fy (eV/Å) | Fz (eV/Å) |
| --- | --- | --- | --- | --- | --- | --- |
| C1 | -2.270 | 0.642 | 2.123 | 0.554 | -1.198 | -1.499 |
| C2 | -2.564 | -0.778 | 1.542 | 0.229 | 2.278 | -0.752 |
| O3 | -2.877 | -1.699 | 2.220 | -0.326 | -1.394 | 1.270 |
| C4 | -2.478 | -0.925 | 0.028 | -0.007 | -0.716 | -0.098 |
| C5 | -1.063 | -1.316 | -0.346 | -0.577 | -0.004 | 0.307 |
| C6 | -0.204 | -0.486 | -0.957 | -0.083 | -1.981 | 0.884 |
| C7 | 1.182 | -0.862 | -1.216 | 1.208 | 0.183 | -0.898 |
| C8 | 1.930 | -0.152 | -2.390 | -1.079 | 0.513 | 2.505 |
| C9 | 2.294 | 0.125 | -0.899 | -0.365 | -0.552 | -1.518 |
| C10 | 1.978 | 1.445 | -0.229 | 0.184 | 0.147 | -2.087 |
| N11 | 1.674 | 1.350 | 1.160 | 1.348 | 0.926 | 0.726 |
| H12 | -2.125 | 0.593 | 3.175 | -0.024 | -0.034 | 0.790 |
| H13 | -3.086 | 1.291 | 1.854 | -0.402 | 0.234 | 0.023 |
| H14 | -1.374 | 1.049 | 1.636 | -0.181 | -0.077 | 0.161 |
| H15 | -2.744 | -0.005 | -0.450 | -0.090 | 0.676 | -0.279 |
| H16 | -3.228 | -1.686 | -0.277 | 0.598 | 0.300 | 0.230 |
| H17 | -0.779 | -2.311 | 0.011 | 0.183 | 0.333 | -0.291 |
| H18 | -0.544 | 0.465 | -1.232 | -0.364 | 1.321 | -0.458 |
| H19 | 1.445 | -1.923 | -1.083 | -0.316 | 0.603 | 0.002 |
| H20 | 1.356 | 0.627 | -2.878 | 0.110 | -0.130 | -0.069 |
| H21 | 2.552 | -0.757 | -2.991 | 0.647 | -0.342 | -0.444 |
| H22 | 3.218 | -0.347 | -0.618 | 0.248 | -0.056 | 0.312 |
| H23 | 1.152 | 1.904 | -0.802 | 0.156 | -0.071 | 0.470 |
| H24 | 2.835 | 2.106 | -0.408 | -0.179 | 0.016 | 0.322 |
| H25 | 1.060 | 0.595 | 1.292 | -1.030 | -1.119 | 0.316 |
| H26 | 2.541 | 1.088 | 1.635 | -0.443 | 0.146 | 0.075 |

# OCCc1ccco1

Energy above the relaxed shape: 0.149 eV

| atom | x (Å) | y (Å) | z (Å) | Fx (eV/Å) | Fy (eV/Å) | Fz (eV/Å) |
| --- | --- | --- | --- | --- | --- | --- |
| O1 | -1.141 | -2.179 | 0.145 | -0.046 | 0.063 | 0.097 |
| C2 | -0.041 | -1.977 | -0.720 | 0.389 | 2.420 | 2.541 |
| C3 | -0.040 | -0.576 | -1.326 | 0.007 | 0.044 | 0.057 |
| C4 | 0.100 | 0.468 | -0.281 | -0.015 | 0.019 | -0.015 |
| C5 | -0.777 | 1.314 | 0.320 | 0.043 | -0.025 | -0.018 |
| C6 | -0.034 | 2.032 | 1.314 | -0.028 | 0.033 | 0.025 |
| C7 | 1.232 | 1.563 | 1.244 | 0.025 | -0.011 | -0.018 |
| O8 | 1.336 | 0.606 | 0.280 | -0.015 | 0.010 | 0.009 |
| H9 | -1.127 | -1.476 | 0.801 | -0.015 | -0.035 | -0.013 |
| H10 | 0.905 | -2.151 | -0.199 | 0.002 | 0.053 | 0.045 |
| H11 | -0.128 | -2.662 | -1.445 | -0.344 | -2.551 | -2.710 |
| H12 | 0.777 | -0.491 | -2.045 | 0.002 | -0.002 | -0.002 |
| H13 | -0.979 | -0.416 | -1.854 | 0.002 | -0.003 | -0.003 |
| H14 | -1.819 | 1.418 | 0.072 | -0.012 | 0.000 | 0.005 |
| H15 | -0.395 | 2.794 | 1.983 | 0.004 | -0.015 | -0.009 |
| H16 | 2.137 | 1.794 | 1.774 | 0.000 | 0.001 | 0.005 |

# C=CO[C@H](/C=C\Br)CC(=O)O

Energy above the relaxed shape: 0.611 eV

| atom | x (Å) | y (Å) | z (Å) | Fx (eV/Å) | Fy (eV/Å) | Fz (eV/Å) |
| --- | --- | --- | --- | --- | --- | --- |
| C1 | -0.418 | -1.081 | 2.458 | -0.002 | -0.007 | 0.041 |
| C2 | -0.117 | -1.786 | 1.368 | -0.008 | -0.030 | -0.018 |
| O3 | 0.027 | -1.335 | 0.095 | -0.002 | 0.004 | 0.023 |
| C4 | -0.122 | 0.066 | -0.100 | 0.018 | -0.012 | -0.014 |
| C5 | -1.571 | 0.451 | -0.043 | 0.021 | -0.026 | -0.012 |
| C6 | -2.047 | 1.645 | 0.286 | -0.013 | 0.037 | 0.013 |
| Br7 | -0.938 | 3.086 | 0.787 | 0.000 | -0.007 | -0.003 |
| C8 | 0.467 | 0.355 | -1.467 | -0.042 | 0.022 | -0.077 |
| C9 | 1.954 | 0.115 | -1.477 | 0.470 | -0.095 | -0.133 |
| O10 | 2.689 | 0.284 | -0.542 | -0.024 | 0.042 | 0.139 |
| O11 | 2.388 | -0.283 | -2.689 | 4.639 | -0.479 | 0.198 |
| H12 | -0.599 | -0.018 | 2.455 | 0.002 | 0.001 | 0.000 |
| H13 | -0.482 | -1.605 | 3.399 | 0.003 | 0.013 | -0.028 |
| H14 | 0.048 | -2.853 | 1.402 | 0.001 | 0.013 | 0.003 |
| H15 | 0.457 | 0.602 | 0.655 | 0.001 | -0.004 | -0.002 |
| H16 | -2.281 | -0.320 | -0.320 | -0.008 | -0.003 | -0.002 |
| H17 | -3.095 | 1.895 | 0.293 | 0.005 | -0.006 | -0.001 |
| H18 | 0.305 | 1.407 | -1.713 | 0.004 | -0.014 | -0.002 |
| H19 | -0.016 | -0.249 | -2.233 | -0.012 | 0.002 | 0.013 |
| H20 | 3.539 | -0.392 | -2.601 | -5.053 | 0.547 | -0.138 |